**Geometry (calculated, isolated molecules, Å, at the energy minimum)**

22
C9H10BrNO
C 0.350 -0.264 -0.919
N -0.598 -0.674 -0.002
H 0.997 -0.456 -4.244
C 2.292 0.482 -2.818
H 0.104 -0.475 1.970
C 0.185 -0.579 -2.276
O -2.930 -0.824 1.264
C 2.440 0.786 -1.477
H -1.685 0.918 3.611
H -0.546 1.006 1.284
H -1.658 -0.804 3.962
C 1.143 -0.208 -3.202
H -3.213 -0.007 3.656
H 1.665 0.686 0.514
H -0.700 -1.114 -2.592
C 1.496 0.431 -0.521
Br 3.983 1.722 -0.906
H -1.506 -0.917 -0.370
H 3.042 0.773 -3.537
C -2.164 -0.033 3.380
C -2.025 -0.363 1.921
C -0.671 -0.087 1.301

Structure: CC(=O)CNc1cccc(Br)c1